Tautomeric equilibria, computed (gas phase, 298.15 K, ±0.5 kcal/mol)

tautomer A: tautomer B; ΔH (A to B) (kcal/mol); ΔG (A to B) (kcal/mol)
CCN1CC([N+](=O)[O-])CC1=O: CCN1CC([N+](=O)[O-])C=C1O; 24.1; 24.4
CCN1CC([N+](=O)[O-])CC1=O: CCN1CC(=[N+]([O-])O)CC1=O; 9.6; 9.4
CCN1CC([N+](=O)[O-])CC1=O: CCN1CC(=[N+]([O-])O)C=C1O; 30.3; 30.3
CC(=O)CC=CC(=O)CBr: CC(=O)C=CCC(O)=CBr; 7.0; 7.7
CC(=O)CC=CC(=O)CBr: CC(=O)CC=CC(O)=CBr; 6.1; 6.4
CC(=O)CC=CC(=O)CBr: CC(O)=CC=CC(=O)CBr; 3.5; 4.1
CC(=O)CC=CC(=O)CBr: CC(O)=CC=CC(O)=CBr; 10.0; 10.9
CCC(=Nc1cccnc1)c1nnnn1C(C)C: CC=C(Nc1cccnc1)c1nnnn1C(C)C; 3.2; 3.1